**Enthalpies of isomers, computed (isolated molecules, 298.15 K)**

C17H33NOS (±0.9 kcal/mol):

| isomer | enthalpy above the lowest of these (kcal/mol) |
| --- | --- |
| CC(C)[C@H]1CCCCCC[C@@H]1NC[C@@H]1COCCSC1 | 17.9 |
| CC1(C)CCC[C@H]2[C@@H](C1)[C@@H](CO)CCSN2C(C)(C)C | 7.6 |
| CS[C@]1(C[C@@H]2CCC[C@H](C(C)(C)C)O2)CCCCNC1 | 0.0 |

C13H25N3O2S (±0.3 kcal/mol):

| isomer | enthalpy above the lowest of these (kcal/mol) |
| --- | --- |
| CN[C@]12[C@@H](C(C)=O)[C@@H](O)C[C@H](NN)[C@@H](S)[C@H]1C[C@H]2C | 6.3 |
| CN[C@]12[C@H](C)C[C@@H]1[C@H](S)[C@@H](NN)C[C@@H](O)[C@H]2C(C)=O | 1.4 |
| CN[C@]12[C@H](C)C[C@@H]1[C@@H](S)[C@H](NN)C[C@H](O)[C@H]2C(C)=O | 0.9 |
| CN[C@]12[C@H](C)C[C@@H]1[C@@H](S)[C@H](NN)C[C@@H](O)[C@H]2C(C)=O | 0.0 |

C11H18F2N4O2S3Si (±0.3 kcal/mol):

| isomer | enthalpy above the lowest of these (kcal/mol) |
| --- | --- |
| C#CC[Si@](C)(NS(=O)(=O)C(F)(F)c1nnsn1)[C@@H](S)C(C)(C)C | 1.2 |
| C#CC[Si@](C)(NS(=O)(=O)C(F)(F)c1nnsn1)[C@H](S)C(C)(C)C | 0.0 |

C7H11F2N (±0.2 kcal/mol):

| isomer | enthalpy above the lowest of these (kcal/mol) |
| --- | --- |
| FC(F)[C@H]1C[C@H]2CC[C@@H]2N1 | 24.8 |
| FC(F)[C@H]1C[C@@H]2CC[C@H]2N1 | 23.9 |
| FC(F)[C@H]1C[C@H]2CC[C@H]2N1 | 1.9 |
| FC(F)[C@H]1C[C@@H]2CC[C@@H]2N1 | 0.0 |

C10H15N3OS (±0.2 kcal/mol):

| isomer | enthalpy above the lowest of these (kcal/mol) |
| --- | --- |
| c1nsnc1O[C@H]1CCC[C@@H]2CCN[C@H]21 | 1.5 |
| c1nsnc1O[C@H]1CCC[C@H]2CCN[C@@H]21 | 0.1 |
| c1nsnc1O[C@H]1CCC[C@H]2CCN[C@H]21 | 0.1 |
| c1nsnc1O[C@H]1CCC[C@@H]2CCN[C@@H]21 | 0.0 |

C11H12O4 (±0.7 kcal/mol):

| isomer | enthalpy above the lowest of these (kcal/mol) |
| --- | --- |
| CC(=O)CC(=O)CCC(=O)c1ccco1 | 25.9 |
| COC(=O)[C@H]1CC[C@H](c2ccco2)C1=O | 21.7 |
| O=C(O)C[C@H]1CC[C@H](c2ccco2)C1=O | 8.5 |
| COc1ccc(C(=O)CCC(=O)O)cc1 | 3.2 |
| COC(=O)CCC(=O)Oc1ccccc1 | 0.0 |

C8H11Cl (±0.4 kcal/mol):

| isomer | enthalpy above the lowest of these (kcal/mol) |
| --- | --- |
| ClC[C@H]1[C@H]2[C@@H](C3CC3)[C@@H]12 | 41.1 |
| ClCC=C=CC1CCC1 | 23.7 |
| CC#C[C@H]1CC[C@H](Cl)C1 | 0.0 |

C8H15NO2 (±0.2 kcal/mol):

| isomer | enthalpy above the lowest of these (kcal/mol) |
| --- | --- |
| CC(C)(C)C(=O)/C=C/[C@H](N)O | 0.9 |
| CC(C)(C)C(=O)/C=C\[C@H](N)O | 0.0 |